**Calculated bond lengths and angles of CS(=O)(=O)[C@H]1CCCCOC1 (gas phase, atoms numbered as in the SMILES, hydrogens last)**

bond	length (Å)
C1-S2	1.769
S2=O3	1.435
S2=O4	1.435
S2-C5	1.791
C5-C6	1.532
C6-C7	1.529
C7-C8	1.524
C8-C9	1.518
C9-O10	1.422
O10-C11	1.406
C11-C5	1.535

angle	value (degrees)
C1-S2-O3	107.5
C1-S2-O4	107.9
C1-S2-C5	104.3
O3-S2-O4	119.9
O3-S2-C5	107.6
O4-S2-C5	108.5
S2-C5-C6	107.8
S2-C5-C11	110.5
C6-C5-C11	113.9
C5-C6-C7	111.7
C6-C7-C8	115.1
C7-C8-C9	114.5
C8-C9-O10	110.4
C9-O10-C11	115.2